## Enthalpies of homolysis of CC(=O)Nc1ccnc(C(F)(F)F)c1 (computed, gas phase, 298.15 K, machine-learned potential, ±0.6 kcal/mol)

bond: radicals formed; enthalpy of homolysis (kcal/mol)
C-C: [CH3] + O=[C]Nc1ccnc(C(F)(F)F)c1; 89.2
C-N: C[C]=O + [NH]c1ccnc(C(F)(F)F)c1; 87.6
C-N: CC([NH])=O + FC(F)(F)c1c[c]ccn1; 111.3
C-C: CC(=O)Nc1c[c]ncc1 + F[C](F)F; 104.8
C-F: CC(=O)Nc1ccnc([C](F)F)c1 + [F]; 119.6
C-H: [CH2]C(=O)Nc1ccnc(C(F)(F)F)c1 + [H]; 98.1
N-H: CC(=O)[N]c1ccnc(C(F)(F)F)c1 + [H]; 102.0
C-H: CC(=O)Nc1[c]cnc(C(F)(F)F)c1 + [H]; 114.4
C-H: CC(=O)Nc1c[c]nc(C(F)(F)F)c1 + [H]; 108.5
C-H: CC(=O)Nc1[c]c(C(F)(F)F)ncc1 + [H]; 114.6